# Enthalpies of isomers, computed (isolated molecules, 298.15 K, machine-learned potential, ±0.2 kcal/mol)

## C11H15NOS

isomer: ΔH relative to the lowest isomer listed (kcal/mol)
- C=C[C@H](N/C=C\COC)c1cccs1: 0.0
- C=C[C@H](N/C=C/COC)c1cccs1: 0.5

## C13H15NO

- O=C1N[C@H](c2ccccc2)[C@H]1C1CCC1: 0.0
- O=C1N[C@H](c2ccccc2)[C@@H]1C1CCC1: 0.4